**Tautomeric equilibria, computed (isolated molecules, 298.15 K, machine-learned potential, ±0.3 kcal/mol)**

{"tautomer_a": "CC(C=O)P(C)C", "tautomer_b": "CC(=CO)P(C)C", "delta_h_a_to_b_kcal_per_mol": 4.6, "delta_g_a_to_b_kcal_per_mol": 4.9}